# Bonds broken and formed, computed (gas phase, 298.15 K, bond dissociation enthalpies in kcal/mol, machine-learned potential, ±0.5 kcal/mol)

N#CC=CC=CB(O)O + O -> N#CC=CO + C=CB(O)O; broken C-C in N#CC=CC=CB(O)O 117.7, O-H in O 118.6; formed C-O in N#CC=CO 115.5, C-H in C=CB(O)O 108.0; ΔH 236.3 - 223.5 = 12.8 kcal/mol